Calculated geometry of C#Cc1cccc(Cc2ccccc2)n1, C14H11N (gas phase, Å, at the energy minimum):

26
C#Cc1cccc(Cc2ccccc2)n1
C 1.2209 -0.2869 3.7271
H 0.1175 -1.9813 -0.0926
C 1.2011 1.8305 2.4984
C -0.9815 -0.5639 -1.2669
H 0.8186 -2.1408 -4.3193
C -1.2221 -0.0900 -2.5536
H 1.2596 -2.9938 -2.0368
H 1.9398 2.2187 3.1829
C 0.3175 -1.7004 -3.4690
C 0.5641 -2.1798 -2.1852
H 2.0247 -1.5355 5.4411
C 1.6535 -0.9450 4.6406
C -0.2500 2.0326 0.6142
C -0.6696 0.7209 0.8447
H -2.1865 -0.7080 0.5016
H -2.3953 0.7888 -0.4128
C -0.0799 -1.6156 -1.0919
C 0.6976 2.5932 1.4543
H -1.9217 0.7232 -2.7001
C -1.6637 0.0570 -0.0705
N -0.1931 -0.0217 1.8458
H -0.6635 2.5925 -0.2129
C 0.7266 0.5292 2.6543
C -0.5775 -0.6543 -3.6511
H -0.7764 -0.2765 -4.6441
H 1.0395 3.6067 1.3017

Rotational constants (GHz): 1.227, 0.344, 0.300